Bond dissociation enthalpies, calculated (gas phase, 298.15 K, ±3 kJ/mol)

CC(=O)NCNC(=O)C(N)OC(C)=O:

bond: radicals formed, bond dissociation enthalpy (kJ/mol)
C-C: methyl radical ([CH3]) + CC(=O)OC(N)C(=O)NCN[C]=O, 374.8
C-N: acetyl radical (C[C]=O) + CC(=O)OC(N)C(=O)NC[NH], 416.7
C-N: CC([NH])=O + [CH2]NC(=O)C(N)OC(C)=O, 390.4
C-N: [CH2]NC(C)=O + CC(=O)OC(N)C([NH])=O, 409.9
C-N: CC(=O)NC[NH] + CC(=O)OC(N)[C]=O, 435.5
C-C: CC(=O)NCN[C]=O + CC(=O)O[CH]N, 363.7
C-N: CC(=O)NCNC(=O)[CH]OC(C)=O + amino radical ([NH2]), 359.9
C-O: CC(=O)NCNC(=O)[CH]N + CC([O])=O, 333.1
C-O: CC(=O)NCNC(=O)C(N)[O] + acetyl radical (C[C]=O), 420.4
C-C: CC(=O)NCNC(=O)C(N)O[C]=O + methyl radical ([CH3]), 397.4
C-H: [CH2]C(=O)NCNC(=O)C(N)OC(C)=O + hydrogen atom ([H]), 411.9
N-H: CC(=O)[N]CNC(=O)C(N)OC(C)=O + hydrogen atom ([H]), 453.8
C-H: CC(=O)N[CH]NC(=O)C(N)OC(C)=O + hydrogen atom ([H]), 383.1
N-H: CC(=O)NC[N]C(=O)C(N)OC(C)=O + hydrogen atom ([H]), 464.9
C-H: CC(=O)NCNC(=O)[C](N)OC(C)=O + hydrogen atom ([H]), 386.3
N-H: CC(=O)NCNC(=O)C([NH])OC(C)=O + hydrogen atom ([H]), 436.4
C-H: [CH2]C(=O)OC(N)C(=O)NCNC(C)=O + hydrogen atom ([H]), 415.0

CC(=O)NCNC(=O)C(N)Oc1ccccc1:

C-C: methyl radical ([CH3]) + NC(Oc1ccccc1)C(=O)NCN[C]=O, 375.3
C-N: acetyl radical (C[C]=O) + [NH]CNC(=O)C(N)Oc1ccccc1, 412.8
C-N: CC([NH])=O + [CH2]NC(=O)C(N)Oc1ccccc1, 388.6
C-N: [CH2]NC(C)=O + [NH]C(=O)C(N)Oc1ccccc1, 399.6
C-N: CC(=O)NC[NH] + NC([C]=O)Oc1ccccc1, 424.2
C-C: CC(=O)NCN[C]=O + N[CH]Oc1ccccc1, 352.1
C-N: CC(=O)NCNC(=O)[CH]Oc1ccccc1 + amino radical ([NH2]), 337.4
C-O: CC(=O)NCNC(=O)[CH]N + phenoxy radical ([O]c1ccccc1), 231.9
C-O: CC(=O)NCNC(=O)C(N)[O] + phenyl radical ([c]1ccccc1), 418.3
C-H: [CH2]C(=O)NCNC(=O)C(N)Oc1ccccc1 + hydrogen atom ([H]), 412.2
N-H: CC(=O)[N]CNC(=O)C(N)Oc1ccccc1 + hydrogen atom ([H]), 459.8
C-H: CC(=O)N[CH]NC(=O)C(N)Oc1ccccc1 + hydrogen atom ([H]), 390.4
N-H: CC(=O)NC[N]C(=O)C(N)Oc1ccccc1 + hydrogen atom ([H]), 457.8
C-H: CC(=O)NCNC(=O)[C](N)Oc1ccccc1 + hydrogen atom ([H]), 345.2
N-H: CC(=O)NCNC(=O)C([NH])Oc1ccccc1 + hydrogen atom ([H]), 423.6
C-H: CC(=O)NCNC(=O)C(N)Oc1[c]cccc1 + hydrogen atom ([H]), 474.7
C-H: CC(=O)NCNC(=O)C(N)Oc1c[c]ccc1 + hydrogen atom ([H]), 471.8
C-H: CC(=O)NCNC(=O)C(N)Oc1cc[c]cc1 + hydrogen atom ([H]), 475.4

CC(=O)NCNC(=O)C(N)c1ccccc1:

C-C: methyl radical ([CH3]) + NC(C(=O)NCN[C]=O)c1ccccc1, 373.5
C-N: acetyl radical (C[C]=O) + [NH]CNC(=O)C(N)c1ccccc1, 411.5
C-N: CC([NH])=O + [CH2]NC(=O)C(N)c1ccccc1, 386.6
C-N: [CH2]NC(C)=O + [NH]C(=O)C(N)c1ccccc1, 396.9
C-N: CC(=O)NC[NH] + NC([C]=O)c1ccccc1, 423.2
C-C: CC(=O)NCN[C]=O + N[CH]c1ccccc1, 296.1
C-N: CC(=O)NCNC(=O)[CH]c1ccccc1 + amino radical ([NH2]), 310.8
C-C: CC(=O)NCNC(=O)[CH]N + phenyl radical ([c]1ccccc1), 368.2
C-H: [CH2]C(=O)NCNC(=O)C(N)c1ccccc1 + hydrogen atom ([H]), 405.0
N-H: CC(=O)[N]CNC(=O)C(N)c1ccccc1 + hydrogen atom ([H]), 457.7
C-H: CC(=O)N[CH]NC(=O)C(N)c1ccccc1 + hydrogen atom ([H]), 381.2
N-H: CC(=O)NC[N]C(=O)C(N)c1ccccc1 + hydrogen atom ([H]), 464.6
C-H: CC(=O)NCNC(=O)[C](N)c1ccccc1 + hydrogen atom ([H]), 315.3
N-H: CC(=O)NCNC(=O)C([NH])c1ccccc1 + hydrogen atom ([H]), 421.3
C-H: CC(=O)NCNC(=O)C(N)c1[c]cccc1 + hydrogen atom ([H]), 471.6
C-H: CC(=O)NCNC(=O)C(N)c1c[c]ccc1 + hydrogen atom ([H]), 470.6
C-H: CC(=O)NCNC(=O)C(N)c1cc[c]cc1 + hydrogen atom ([H]), 470.9